**Conformers (calculated, gas phase, atoms numbered as in the SMILES, hydrogens last, ±0.004 eV)**

C#C[C@@H]1C[C@@H](Oc2nc(O)no2)[C@H](B(O)O)CS1:

conformer	shape	energy above the lowest (eV)
1	C4-C5-O6-C7 -139°; C5-O6-C7-N8 4°; N8-C9-O10-H24 0°; C5-C13-B14-O15 -105°; C13-B14-O15-H26 -179°; C2 on C3 axial; O6 on C5 equatorial; B14 on C13 equatorial	0.000
2	C4-C5-O6-C7 -86°; C5-O6-C7-N8 3°; N8-C9-O10-H24 -180°; C5-C13-B14-O15 -26°; C13-B14-O15-H26 -179°; C2 on C3 axial; O6 on C5 equatorial; B14 on C13 equatorial	0.054
3	C4-C5-O6-C7 68°; C5-O6-C7-N8 -10°; N8-C9-O10-H24 -180°; C5-C13-B14-O15 -81°; C13-B14-O15-H26 178°; C2 on C3 axial; O6 on C5 equatorial; B14 on C13 equatorial	0.145
4	C4-C5-O6-C7 -171°; C5-O6-C7-N8 0°; N8-C9-O10-H24 -180°; C5-C13-B14-O15 140°; C13-B14-O15-H26 177°	0.221
5	C4-C5-O6-C7 69°; C5-O6-C7-N8 172°; N8-C9-O10-H24 180°; C5-C13-B14-O15 -79°; C13-B14-O15-H26 177°; C2 on C3 axial; O6 on C5 equatorial; B14 on C13 equatorial	0.245

CC(C)[C@@H]1C[C@H](Cl)N[C@@H]1NC(=O)c1ccccc1:

conformer	shape	energy above the lowest (eV)
1	C1-C2-C4-C5 180°; N8-C9-N10-C11 123°; C9-N10-C11-O12 9°; N10-C11-C13-C14 23°	0.000
2	C1-C2-C4-C5 -58°; N8-C9-N10-C11 122°; C9-N10-C11-O12 5°; N10-C11-C13-C14 166°	0.011
3	C1-C2-C4-C5 178°; N8-C9-N10-C11 69°; C9-N10-C11-O12 12°; N10-C11-C13-C14 -153°	0.048
4	C1-C2-C4-C5 -83°; N8-C9-N10-C11 144°; C9-N10-C11-O12 0°; N10-C11-C13-C14 -12°	0.123
5	C1-C2-C4-C5 -176°; N8-C9-N10-C11 128°; C9-N10-C11-O12 9°; N10-C11-C13-C14 -19°	0.197

CC(C)[C@@H]1C[C@H](Cl)N[C@H]1NC(=O)c1ccccc1:

conformer	shape	energy above the lowest (eV)
1	C1-C2-C4-C5 -65°; N8-C9-N10-C11 -113°; C9-N10-C11-O12 -3°; N10-C11-C13-C14 -158°	0.000
2	C1-C2-C4-C5 -64°; N8-C9-N10-C11 -119°; C9-N10-C11-O12 -5°; N10-C11-C13-C14 -27°	0.005
3	C1-C2-C4-C5 60°; N8-C9-N10-C11 -144°; C9-N10-C11-O12 2°; N10-C11-C13-C14 -23°	0.041
4	C1-C2-C4-C5 63°; N8-C9-N10-C11 -128°; C9-N10-C11-O12 -2°; N10-C11-C13-C14 159°	0.046
5	C1-C2-C4-C5 -177°; N8-C9-N10-C11 -67°; C9-N10-C11-O12 7°; N10-C11-C13-C14 159°	0.196

CC(=O)O[C@@H]1CCC(=O)[C@H](C(C)C)C1:

conformer	shape	energy above the lowest (eV)
1	C1-C2-O4-C5 -179°; C2-O4-C5-C6 -158°; C8-C10-C11-C12 -73°	0.000
2	C1-C2-O4-C5 180°; C2-O4-C5-C6 -81°; C8-C10-C11-C12 -74°	0.003
3	C1-C2-O4-C5 179°; C2-O4-C5-C6 -81°; C8-C10-C11-C12 69°	0.007
4	C1-C2-O4-C5 179°; C2-O4-C5-C6 -158°; C8-C10-C11-C12 -64°	0.038

Nc1ccc([C@@H]2CC[C@H]2c2ccc(Cl)cc2)cc1:

conformer	shape	energy above the lowest (eV)
1	H19-N1-C2-C3 -156°; C4-C5-C6-C7 53°; C8-C9-C10-C11 -23°	0.000
2	H19-N1-C2-C3 -27°; C4-C5-C6-C7 -137°; C8-C9-C10-C11 -13°	0.001
3	H19-N1-C2-C3 27°; C4-C5-C6-C7 47°; C8-C9-C10-C11 -137°	0.010
4	H19-N1-C2-C3 -156°; C4-C5-C6-C7 -15°; C8-C9-C10-C11 49°	0.013
5	H19-N1-C2-C3 -27°; C4-C5-C6-C7 124°; C8-C9-C10-C11 127°	0.028